**Calculated molecules in contact (gas phase, best geometry found, against the relaxed molecules far apart, machine-learned potential, ±0.4 kJ/mol)**

pair: binding energy (kJ/mol)
C#CCCC with C=C (ethylene): 10
c1ccncc1 (pyridine) with CSSC (dimethyl disulfide): 17